Conformers, computed (gas phase, atoms numbered as in the SMILES, hydrogens last, ±0.4 kJ/mol)

C#CCCC(=O)OC(=O)CC(C)=O

| conformer | shape | relative energy (kJ/mol) |
| --- | --- | --- |
| 1 | C2-C3-C4-C5 178°; C3-C4-C5-O6 -16°; C4-C5-O7-C8 37°; C5-O7-C8-O9 22°; O7-C8-C10-C11 78° | 0.0 |
| 2 | C2-C3-C4-C5 68°; C3-C4-C5-O6 23°; C4-C5-O7-C8 -43°; C5-O7-C8-O9 -19°; O7-C8-C10-C11 -80° | 1.1 |
| 3 | C2-C3-C4-C5 -61°; C3-C4-C5-O6 -49°; C4-C5-O7-C8 -173°; C5-O7-C8-O9 -116°; O7-C8-C10-C11 -155° | 4.2 |
| 4 | C2-C3-C4-C5 -65°; C3-C4-C5-O6 -36°; C4-C5-O7-C8 -170°; C5-O7-C8-O9 -140°; O7-C8-C10-C11 147° | 5.5 |

COC(=O)/C=N/Cc1ccc(C)cc1

| conformer | shape | relative energy (kJ/mol) |
| --- | --- | --- |
| 1 | C1-O2-C3-O4 0°; O2-C3-C5-N6 0°; C5-N6-C7-C8 -120°; N6-C7-C8-C9 125° | 0.0 |
| 2 | C1-O2-C3-O4 0°; O2-C3-C5-N6 0°; C5-N6-C7-C8 121°; N6-C7-C8-C9 54° | 0.1 |
| 3 | C1-O2-C3-O4 0°; O2-C3-C5-N6 0°; C5-N6-C7-C8 -121°; N6-C7-C8-C9 125° | 0.1 |
| 4 | C1-O2-C3-O4 0°; O2-C3-C5-N6 1°; C5-N6-C7-C8 124°; N6-C7-C8-C9 -138° | 0.1 |